# Vibrations of C[C@@H](OCC[C@@H]1CCC[C@@H](C=O)[C@H]1[Si](C)(C)C)c1ccccn1, C19H31NO2Si (computed, isolated molecules, harmonic)

Frequencies (harmonic, cm-1): 12, 17, 27, 46, 60, 66, 77, 86, 112, 119, 131, 138, 145, 150, 170, 181, 191, 199, 207, 225, 235, 244, 256, 259, 289, 318, 323, 330, 368, 387, 390, 409, 439, 465, 481, 534, 551, 579, 620, 630, 642, 685, 689, 696, 700, 714, 760, 762, 782, 786, 795, 813, 848, 850, 860, 870, 873, 879, 893, 916, 927, 954, 964, 980, 982, 1009, 1011, 1017, 1038, 1051, 1068, 1078, 1082, 1098, 1102, 1114, 1126, 1127, 1152, 1164, 1179, 1185, 1206, 1226, 1240, 1249, 1258, 1276, 1284, 1285, 1288, 1295, 1300, 1315, 1322, 1344, 1356, 1358, 1367, 1370, 1382, 1391, 1398, 1399, 1403, 1421, 1433, 1455, 1462, 1466, 1468, 1469, 1477, 1480, 1484, 1489, 1494, 1495, 1503, 1504, 1515, 1532, 1621, 1640, 1776, 2896, 2957, 2991, 2996, 2996, 3000, 3018, 3023, 3024, 3026, 3028, 3029, 3036, 3044, 3054, 3070, 3074, 3079, 3098, 3100, 3101, 3108, 3116, 3120, 3123, 3134, 3138, 3172, 3190, 3210, 3229
Zero-point energy: 12.731 eV
Entropy at 298.15 K (vibrations below 60 cm^-1 counted as 60): 717.5 J/(mol K)
Rotational constants (GHz): 0.356, 0.139, 0.126